**Bond dissociation enthalpies, calculated (gas phase, 298.15 K, machine-learned potential, ±1.9 kJ/mol)**

CSCC(C)(C)C=O

bond: radicals formed | bond dissociation enthalpy (kJ/mol)
- C-C: [CH2]SC + C[C](C)C=O | 282
- C-S: C[S] + [CH2]C(C)(C)C=O | 301
- C-S: methyl radical, [CH3] + CC(C)(C=O)C[S] | 304
- C-C: CSC[C](C)C=O + methyl radical, [CH3] | 311
- C-C: CSC[C](C)C + formyl radical, [CH]=O | 330
- C-H: CSCC(C)(C)[C]=O + hydrogen atom, [H] | 372
- C-H: CS[CH]C(C)(C)C=O + hydrogen atom, [H] | 381
- C-H: [CH2]SCC(C)(C)C=O + hydrogen atom, [H] | 391
- C-H: [CH2]C(C)(C=O)CSC + hydrogen atom, [H] | 425

CC(C)C1COC1=O

- C-C: methyl radical, [CH3] + C[CH]C1COC1=O | 370
- C-C: isopropyl radical, C[CH]C + O=C1[CH]CO1 | 373
- C-H: C[C](C)C1COC1=O + hydrogen atom, [H] | 405
- C-H: CC(C)[C]1COC1=O + hydrogen atom, [H] | 407
- C-H: CC(C)C1[CH]OC1=O + hydrogen atom, [H] | 424
- C-H: [CH2]C(C)C1COC1=O + hydrogen atom, [H] | 428

COC(C)(C)CCl

- C-C: CO[C](C)CCl + methyl radical, [CH3] | 343
- C-O: methoxy radical, C[O] + C[C](C)CCl | 345
- C-O: methyl radical, [CH3] + CC(C)([O])CCl | 346
- C-C: CO[C](C)C + [CH2]Cl | 351
- C-Cl: [CH2]C(C)(C)OC + chlorine atom, [Cl] | 355
- C-H: [CH2]OC(C)(C)CCl + hydrogen atom, [H] | 401
- C-H: COC(C)(C)[CH]Cl + hydrogen atom, [H] | 410
- C-H: [CH2]C(C)(CCl)OC + hydrogen atom, [H] | 428

CC(C)c1cocc1S

- S-H: CC(C)c1cocc1[S] + hydrogen atom, [H] | 319
- C-C: methyl radical, [CH3] + C[CH]c1cocc1S | 321
- C-H: C[C](C)c1cocc1S + hydrogen atom, [H] | 370
- C-S: CC(C)c1[c]coc1 + sulfanyl radical, [SH] | 391
- C-H: [CH2]C(C)c1cocc1S + hydrogen atom, [H] | 422
- C-C: isopropyl radical, C[CH]C + Sc1[c]coc1 | 456
- C-H: CC(C)c1[c]occ1S + hydrogen atom, [H] | 495
- C-H: CC(C)c1co[c]c1S + hydrogen atom, [H] | 503